Conformers (calculated, gas phase, atoms numbered as in the SMILES, hydrogens last, ±0.004 eV):

CO[C@H]1CCCc2ccc(C=O)cc21

conformer	shape	ΔE (eV)
1	C1-O2-C3-C4 72°; C9-C10-C11-O12 -1°	0.000
2	C1-O2-C3-C4 79°; C9-C10-C11-O12 -180°	0.015
3	C1-O2-C3-C4 -60°; C9-C10-C11-O12 0°	0.023
4	C1-O2-C3-C4 175°; C9-C10-C11-O12 0°	0.055
5	C1-O2-C3-C4 73°; C9-C10-C11-O12 0°	0.094

CC(=O)OCS(=O)(=O)NCCO

conformer	shape	ΔE (eV)
1	C1-C2-O4-C5 178°; C2-O4-C5-S6 -72°; O4-C5-S6-O7 -150°; C5-S6-N9-C10 64°; S6-N9-C10-C11 153°; hydrogen bond N9-H···O3 2.23 Å	0.000
2	C1-C2-O4-C5 179°; C2-O4-C5-S6 -106°; O4-C5-S6-O7 59°; C5-S6-N9-C10 117°; S6-N9-C10-C11 -77°	0.002
3	C1-C2-O4-C5 -177°; C2-O4-C5-S6 71°; O4-C5-S6-O7 146°; C5-S6-N9-C10 -61°; S6-N9-C10-C11 -77°; hydrogen bond N9-H···O3 2.27 Å; hydrogen bond O12-H···O7 1.91 Å	0.016
4	C1-C2-O4-C5 176°; C2-O4-C5-S6 -71°; O4-C5-S6-O7 -139°; C5-S6-N9-C10 163°; S6-N9-C10-C11 81°; hydrogen bond N9-H···O3 2.12 Å; hydrogen bond O12-H···O8 2.06 Å	0.033
5	C1-C2-O4-C5 -175°; C2-O4-C5-S6 105°; O4-C5-S6-O7 175°; C5-S6-N9-C10 -113°; S6-N9-C10-C11 74°; hydrogen bond O12-H···O8 1.91 Å	0.049